Electron affinities of radicals (calculated, gas phase, 298.15 K, from a machine-learned potential, ±0.5 kcal/mol)

radical: anion, electron affinity (kcal/mol)
[S]C=CCl: [S-]C=CCl, 56.1
[CH2]C(=O)Oc1ccc(N(C)C)[nH]1: [CH2-]C(=O)Oc1ccc(N(C)C)[nH]1, 52.8
CC(=O)OC1=CC=C(N(C)C)[N]1: CC(=O)Oc1ccc(N(C)C)[n-]1, 42.3
[CH2]C(=O)NN1CCC(CN)CC1=O: [CH2-]C(=O)NN1CCC(CN)CC1=O, 45.8
CC(=O)[N]N1CCC(CN)CC1=O: CC(=O)[N-]N1CCC(CN)CC1=O, 59.3
CC(=O)NN1CCC(C[NH])CC1=O: CC(=O)NN1CCC(C[NH-])CC1=O, 28.7
CC(=O)NN1CCC(CN)[CH]C1=O: CC(=O)NN1CCC(CN)[CH-]C1=O, 46.7
[CH2]S(=O)(=O)c1nc(Cl)co1: [CH2-]S(=O)(=O)c1nc(Cl)co1, 67.2
[CH2]C(=O)Oc1ncccc1C(C)(C)C: [CH2-]C(=O)Oc1ncccc1C(C)(C)C, 50.0
CN(C)C1[CH]C(=O)N(N)C1: CN(C)C1[CH-]C(=O)N(N)C1, 42.8
CN(C)C1CC(=O)N([NH])C1: CN(C)C1CC(=O)N([NH-])C1, 22.7
[C]#Cc1cc(C#N)no1: [C-]#Cc1cc(C#N)no1, 97.5